Proton affinities (calculated, gas phase, 298.15 K, ±0.02 eV)

**N#CC=COCB(O)O**

| ion formed | atom | proton affinity (eV) |
| --- | --- | --- |
| [NH+]#CC=COCB(O)O | N | 8.661 |
| N#CC=COCB(O)[OH2+] | O | 7.956 |
| N#CC=C[OH+]CB(O)O | O | 7.843 |

**N#CCC=COCCF**

| ion formed | atom | proton affinity (eV) |
| --- | --- | --- |
| [NH+]#CCC=COCCF | N | 8.508 |
| N#CCC=C[OH+]CCF | O | 7.860 |

**N#CCOC=CC(F)F**

| ion formed | atom | proton affinity (eV) |
| --- | --- | --- |
| [NH+]#CCOC=CC(F)F | N | 7.879 |
| N#CC[OH+]C=CC(F)F | O | 7.366 |

**N#CCOC=CC1CO1**

| ion formed | atom | proton affinity (eV) |
| --- | --- | --- |
| N#CCOC=CC1C[OH+]1 | O | 8.498 |
| [NH+]#CCOC=CC1CO1 | N | 7.963 |